Calculated heats of reaction (isolated molecules, 298.15 K, ±0.8 kcal/mol)

| reaction | ΔH (kcal/mol) |
| --- | --- |
| C=CC(OC(=O)CCN)Oc1ccccc1 + Br -> NCCC(=O)OC(CCBr)Oc1ccccc1 | -19.0 |
| C=CC(OC(=O)CCN)Oc1ccccc1 + Cl -> CC(Cl)C(OC(=O)CCN)Oc1ccccc1 | -18.1 |
| O=C(C=C(O)C1CCC1)Cc1cccs1 + C -> C=C(O)C1CCC1 + CC(=O)Cc1cccs1 | 16.8 |
| O=C(C=C(O)C1CCC1)Cc1cccs1 + C -> CCc1cccs1 + O=CC=C(O)C1CCC1 | 9.4 |
| CC(C)c1nc(C(C)(C)C)co1 + ClCl -> CC(C)(C)c1coc(C(C)(C)Cl)n1 + Cl | -30.0 |
| CC(C)c1nc(C(C)(C)C)co1 + C -> CC + CCc1nc(C(C)(C)C)co1 | 4.3 |